## Dissociation curves (computed, isolated molecules, molecules kept rigid in the shapes that they have in contact, zero with the same shapes far apart, ±0.4 kJ/mol)

### NC(=S)N[SiH3] and c1cc[nH]c1 (pyrrole), Si···C

distance (Å): interaction energy (kJ/mol)
3.76: -22.0
3.96: -33.7
4.16: -36.5
4.36: -34.8
4.56: -31.2
4.86: -25.1
5.16: -19.6
5.66: -12.9
6.16: -8.7
7.16: -4.2
8.16: -2.3
10.16: -0.9

### [SiH4] and CP (methylphosphine), Si···P

3.35: -3.2
3.55: -6.2
3.75: -6.9
3.95: -6.5
4.15: -5.6
4.45: -4.3
4.75: -3.1
5.25: -1.7
5.75: -1.0
6.75: -0.4
7.75: -0.2
9.75: 0.0

### OC[C@@H](Cl)CF and COC (dimethyl ether), H···O

1.41: -6.7
1.61: -29.3
1.81: -34.0
2.01: -31.7
2.21: -27.0
2.51: -19.8
2.81: -14.2
3.31: -8.2
3.81: -4.9
4.81: -2.1
5.81: -1.0
7.81: -0.4

### CC(=O)C#N and CCl (chloromethane), C···Cl

2.89: -9.8
3.09: -17.2
3.29: -18.9
3.49: -17.9
3.69: -15.8
3.99: -12.4
4.29: -9.5
4.79: -6.1
5.29: -4.1
6.29: -2.1
7.29: -1.2
9.29: -0.5

### [NH4+] (ammonium) and CC(C)C (isobutane), H···C

1.95: -21.7
2.15: -35.7
2.35: -39.0
2.55: -37.2
2.75: -33.3
3.05: -26.7
3.35: -20.8
3.85: -13.8
4.35: -9.4
5.35: -4.8
6.35: -2.6
8.35: -1.1

### [NH4+] (ammonium) and CS(C)=O (dimethyl sulfoxide), H···O

1.06: -74.8
1.26: -148.4
1.46: -163.3
1.66: -155.6
1.86: -140.3
2.16: -115.4
2.46: -94.2
2.96: -68.8
3.46: -52.5
4.46: -33.7
5.46: -23.4
7.46: -13.4